Dissociation curves (calculated, gas phase, molecules kept rigid in the shapes that they have in contact, zero with the same shapes far apart, ±0.004 eV)

**N=C(O)CCCl and CC=O, H···O**

distance (Å),energy (eV)
1.42,-0.099
1.62,-0.350
1.82,-0.402
2.02,-0.375
2.22,-0.322
2.52,-0.241
2.82,-0.175
3.32,-0.103
3.82,-0.063
4.82,-0.028
5.82,-0.013
7.82,-0.005

**c1ccoc1 and NC(N)=O, O···H**

distance (Å),energy (eV)
1.70,-0.072
1.90,-0.221
2.10,-0.254
2.30,-0.237
2.50,-0.204
2.80,-0.152
3.10,-0.110
3.60,-0.064
4.10,-0.038
5.10,-0.015
6.10,-0.007
8.10,-0.002

**C[C@@H](Br)CC=O and c1cnc[nH]1, Br···N**

distance (Å),energy (eV)
3.21,-0.167
3.41,-0.271
3.61,-0.296
3.81,-0.281
4.01,-0.251
4.31,-0.200
4.61,-0.154
5.11,-0.098
5.61,-0.062
6.61,-0.026
7.61,-0.015
9.61,-0.005

**NC=S and CN, H···N**

distance (Å),energy (eV)
1.50,-0.200
1.70,-0.415
1.90,-0.463
2.10,-0.437
2.30,-0.383
2.60,-0.293
2.90,-0.216
3.40,-0.127
3.90,-0.075
4.90,-0.030
5.90,-0.013
7.90,-0.004

**C=C(C)CC and Cc1ccccc1, C···C**

distance (Å),energy (eV)
3.18,-0.072
3.38,-0.151
3.58,-0.169
3.78,-0.159
3.98,-0.139
4.28,-0.106
4.58,-0.077
5.08,-0.045
5.58,-0.027
6.58,-0.011
7.58,-0.005
9.58,-0.001

**CBr and CS(C)=O, Br···S**

distance (Å),energy (eV)
4.06,-0.131
4.26,-0.237
4.46,-0.262
4.66,-0.248
4.86,-0.220
5.16,-0.173
5.46,-0.133
5.96,-0.085
6.46,-0.056
7.46,-0.027
8.46,-0.015
10.46,-0.006